Bonds broken and formed (calculated, isolated molecules, 298.15 K, bond dissociation enthalpies in kcal/mol, from a machine-learned potential, ±0.5 kcal/mol):

CC(=O)Nc1nc(N)c[nH]1 + hydrogen fluoride, F -> NF + CC(=O)Nc1ncc[nH]1
Broken: N-C in CC(=O)Nc1nc(N)c[nH]1 108.5, F-H in hydrogen fluoride, F 136.3
Formed: N-F in NF 69.7, C-H in CC(=O)Nc1ncc[nH]1 118.1
ΔH = 244.8 - 187.8 = 57.0 kcal/mol

OCCOc1ccccc1 + methane, C -> methanol, CO + CCOc1ccccc1
Broken: O-C in OCCOc1ccccc1 96.0, C-H in methane, C 104.7
Formed: O-C in methanol, CO 91.8, C-H in CCOc1ccccc1 102.8
ΔH = 200.7 - 194.6 = 6.1 kcal/mol

OCc1ncns1 + hydrogen fluoride, F -> OCc1nc(F)ns1 + hydrogen, [H][H]
Broken: C-H in OCc1ncns1 113.7, F-H in hydrogen fluoride, F 136.3
Formed: C-F in OCc1nc(F)ns1 128.7, H-H in hydrogen, [H][H] 104.1
ΔH = 250.0 - 232.8 = 17.2 kcal/mol